Proton affinities (calculated, gas phase, 298.15 K, ±0.02 eV)

**CC(C)(C)C(CO)c1ccccc1Cl**

ion formed: atom | proton affinity (eV)
CC(C)(C)C(C[OH2+])c1ccccc1Cl: O | 8.569

**CC(C)(C)C(F)Oc1nnc(F)s1**

CC(C)(C)C(F)Oc1[nH+]nc(F)s1: N | 9.139
CC(C)(C)C(F)Oc1n[nH+]c(F)s1: N | 8.933
CC(C)(C)C(F)[OH+]c1nnc(F)s1: O | 7.284

**CC(C)(C)C(N)C1CO1**

CC(C)(C)C([NH3+])C1CO1: N | 9.698

**CC(C)(C)C(N)c1ncnc(Cl)c1Nc1ccns1**

CC(C)(C)C(N)c1ncnc(Cl)c1Nc1cc[nH+]s1: N | 9.842
CC(C)(C)C([NH3+])c1ncnc(Cl)c1Nc1ccns1: N | 9.817
CC(C)(C)C(N)c1[nH+]cnc(Cl)c1Nc1ccns1: N | 9.734
CC(C)(C)C(N)c1nc[nH+]c(Cl)c1Nc1ccns1: N | 9.415